Electron affinities of radicals (computed, isolated molecules, 298.15 K, machine-learned potential, ±2 kJ/mol)

| radical | anion | electron affinity (kJ/mol) |
| --- | --- | --- |
| [CH2]C(=O)c1cc2cccc(Br)c2[nH]1 | [CH2-]C(=O)c1cc2cccc(Br)c2[nH]1 | 237 |
| CC(=O)C1=Cc2cccc(Br)c2[N]1 | CC(=O)c1cc2cccc(Br)c2[n-]1 | 306 |